## Geometry, calculated (isolated molecules, Å, at the energy minimum)

37
C12H21N2OP
C -0.1387 -0.7975 1.3529
H -1.3050 1.6209 2.9728
H -0.9078 -3.4932 -3.9662
C -2.7563 3.0548 1.0869
H 2.3274 3.0751 1.4430
H 1.7886 -1.5949 0.7570
H -3.3678 2.8152 1.9570
H 1.1126 -2.3530 2.1846
H -0.6323 -3.4435 0.7222
H -0.6428 -0.6159 0.4042
C 2.2031 2.5339 0.5134
C 1.4263 0.7535 -0.8140
N 2.7013 2.3842 -1.8307
H 0.9019 -0.1778 -0.9842
H -1.2906 -1.9860 -3.1251
C 2.7881 3.0057 -0.6561
C 0.8569 -1.9496 1.2040
H -0.9092 -1.0612 2.0824
H -0.3053 2.8828 2.2971
P 0.6803 0.7252 1.9759
H 0.3800 -2.3478 -3.5649
C 1.4700 1.3596 0.4499
H 0.3722 -4.2866 -1.9797
H 3.3643 3.9207 -0.6669
H -1.0927 2.2488 -0.0157
N 2.0187 1.2437 -1.9042
H 1.0249 -3.8890 0.2727
C -1.6732 2.0048 0.8762
H -1.2969 -3.9070 -1.5324
H -3.4141 3.1213 0.2217
H -2.1392 1.0363 0.6894
C -0.5556 -2.7830 -3.2197
C 0.3149 -3.0555 0.3240
C -0.7420 1.9040 2.0785
O 0.1115 -2.5151 -0.9641
H -2.3167 4.0388 1.2508
C -0.3569 -3.4728 -1.8927

Structure: CCC[P@@](CCCOCC)c1ccnnc1

23
C8H11NO2S
H 0.4432 -0.4087 3.1368
H 1.1778 0.9655 3.9714
H 1.1802 -1.7297 0.1465
C 0.9888 1.2196 1.8526
H 1.0665 2.3121 1.8783
C -2.1343 -2.1601 -2.0823
O -2.2826 -0.8151 -2.0169
C 0.4258 1.2092 -0.4458
H 0.7845 2.2436 -0.4721
C -1.0687 -0.3748 -1.5648
C -0.2726 -1.4470 -1.3913
N -0.9780 -2.6024 -1.7248
H 1.7586 -2.0874 -1.4834
H -1.6525 1.5294 -0.8217
O 0.0510 0.8439 0.8527
H -2.9836 -2.7231 -2.4242
H 1.9730 0.8169 1.6006
C 0.4978 0.6776 3.1713
C 1.1270 -1.4217 -0.8977
H -0.4927 1.0655 3.3997
S 1.8398 0.2374 -1.0815
H -0.6412 1.5862 -2.2731
C -0.8078 1.0632 -1.3305

Structure: CCO[C@@H]1Cc2ocnc2CS1

23
C10H10N2O
H -1.9411 0.4190 -1.2219
C -1.2848 0.0823 0.7872
C 0.8422 -1.2620 -1.3587
H 0.4266 0.7167 -1.5220
C 2.2186 -1.0376 -1.9790
C -1.9000 1.2316 1.2655
N -1.2575 0.7188 3.5230
O 0.5161 -2.3773 -0.9914
C -0.6703 -0.3876 3.0527
H -0.1690 -1.6583 1.3886
H -1.6296 -1.2772 -0.8287
H 3.0029 2.4983 -2.8490
H -2.4077 1.9104 0.5928
C -0.6557 -0.7483 1.7127
N 0.0425 -0.1782 -1.2695
C 2.5431 0.3401 -2.3289
C -1.8595 1.5037 2.6296
C 2.7748 1.4913 -2.6013
H -0.1905 -1.0177 3.7902
H 2.2662 -1.6745 -2.8622
C -1.2805 -0.2568 -0.6809
H -2.3330 2.3948 3.0214
H 2.9461 -1.4314 -1.2702

Structure: C#CCC(=O)NCc1ccncc1

39
C14H18N4O2Si
H -1.4046 -0.3197 -3.7894
C 0.7152 1.9781 0.8018
C -0.3543 -0.5855 -3.9178
N -1.4001 -1.1118 2.6590
H 0.0807 4.0306 0.8354
H 2.8020 -1.3643 -1.5580
O 1.2340 -3.8711 -1.0157
H -0.6850 4.0168 -1.5175
C 1.1205 1.9728 2.2462
C -0.1594 1.9579 -1.8383
C 2.2904 -1.2728 -2.5170
N -0.5203 -0.0961 2.6048
C 0.8302 0.8278 0.0275
H -0.8704 -2.8208 -2.0555
H -2.3297 2.1424 4.3233
C 0.1715 3.1324 0.2377
H -0.1740 -2.2637 1.3067
N -2.9336 0.2095 3.9095
N 0.5659 -2.7632 0.8369
C -0.2624 3.1226 -1.0807
C 0.3912 0.7889 -1.3025
H 1.7112 2.8478 2.5021
C 0.5183 -3.0296 -0.4976
H 2.3780 -2.2342 -3.0222
H -3.2244 -1.7581 3.2982
H 1.1204 -3.3954 1.3871
H 1.6683 1.0683 2.4999
C -2.5419 -0.9218 3.2844
C -0.8550 1.0439 3.1658
H -0.5192 1.9656 -2.8596
H 1.2386 -0.0644 0.4887
H -0.3118 -1.5141 -4.4888
C -2.0825 1.2027 3.8469
Si 0.5052 -0.8106 -2.2769
C -0.4075 -2.1686 -1.3138
H 2.8026 -0.5104 -3.1062
H -1.1948 -1.7183 -0.7065
H 0.1217 0.1931 -4.5155
O -0.0350 2.0932 3.1170

Structure: C[Si](C)(CC(N)=O)c1cccc(COc2cncnn2)c1

26
C9H12N2O3
H 1.3757 0.8632 -1.3507
H -1.1435 3.9116 1.4881
H -1.8258 -1.9654 -2.3556
H 0.4704 3.0175 -2.1757
C -0.0464 -1.9670 -1.1418
C 1.0928 -0.1782 1.1632
H -0.3404 -2.5143 -3.1698
O 0.5368 -2.4760 1.6228
N -0.3849 3.5685 -0.3903
H -1.4103 -1.6675 2.4117
H 1.4849 -0.0804 2.1741
H -0.3268 1.7894 2.4712
O -0.9429 -0.8667 2.1527
C -0.1222 2.0239 1.4365
H -1.4552 -0.8086 -0.2208
C -0.7542 -1.8071 -2.4595
C 0.8112 1.5056 -0.6864
C 0.3077 2.7159 -1.1485
H 1.0040 -2.8289 0.8467
N -0.6651 -1.4123 -0.0695
C 0.5962 1.1368 0.6391
C -0.5841 3.2108 0.8817
C 0.0081 -1.2571 1.2247
H -0.5944 -0.7940 -2.8296
H 1.8850 -0.5616 0.5212
O 1.0233 -2.5581 -1.0355

Structure: CC(=O)NC(O)(O)Cc1ccncc1

21
C7H10O4
H 3.5458 0.6051 2.3945
H 2.1667 -0.4345 -0.6768
H -1.7409 -1.5337 -2.2150
C 2.2437 0.7494 1.0683
H 1.0541 -0.9341 0.5954
H 1.3400 2.3940 -0.6652
C -0.3845 -0.0925 -1.5860
C -1.9336 -1.3957 -0.0668
H -0.0690 0.0784 -2.6081
H -3.4874 -0.8162 1.4032
O 0.9005 1.8344 -1.3145
O 3.0813 -0.0010 1.8029
H -0.3103 1.1069 0.1936
O 2.1592 1.9462 1.2108
H -2.7800 0.5729 0.4202
O -1.3802 -0.8539 1.1362
H -2.2011 -2.4436 0.0164
C -1.3355 -1.0028 -1.3618
C -2.6973 -0.4523 0.7595
C 0.3605 0.7431 -0.5856
C 1.4679 -0.0699 0.0789

Structure: O=C(O)C[C@@H](O)/C=C\[C@@H]1CO1